Enthalpies of isomers (computed, gas phase, 298.15 K, ±3 kJ/mol)

C12H17N3O2S:

isomer: enthalpy above the lowest of these (kJ/mol)
CCOc1cc2c(cc1CN)nc(S)n2CCO: 0
O=C(Cc1ncno1)N[C@@H]1CC[C@H]2CSCC[C@@H]21: 1
O=C(N[C@@H]1CCO[C@@H]2CCCC[C@@H]12)c1cnns1: 9
COCc1ccc(CN[C@@]2(NC(C)=O)CS2)nc1: 55
C[C@@H](S)[C@@H]1c2ncncc2C[C@H](/C=N\O)[C@H]1CO: 111
C=Cc1ccc(S(=O)(=O)N[C@@]23CCCC[C@@H]2N3)[nH]1: 128
O=C(Cc1ccc(NCCCO)nn1)C1CSC1: 148
CC(C)C1(/C=C\NS(=O)(=O)c2ncccn2)CC1: 156

C8H16OSi:

C=COCC(=C)[Si](C)(C)C: 0
COCC#CC[Si](C)(C)C: 58
C=C[C@@H](CC)OC/C=C/[SiH3]: 130